Bond lengths and angles of CN([C@H](NCc1ccccc1)O/N=C/c1nn[nH]n1)C(C)(C)C (computed, isolated molecules, atoms numbered as in the SMILES, hydrogens last)

bond,length (Å)
C1-N2,1.459
N2-C3,1.408
C3-N4,1.446
N4-C5,1.463
C5-C6,1.509
C6:C7,1.394
C7:C8,1.389
C8:C9,1.392
C9:C10,1.390
C10:C11,1.392
C3-O12,1.456
O12-N13,1.379
N13=C14,1.278
C14-C15,1.453
C15:N16,1.357
N16:N17,1.306
N17:N18,1.319
N18:N19,1.320
N2-C20,1.479
C20-C21,1.529
C20-C22,1.528
C20-C23,1.532
C11:C6,1.391
N19:C15,1.330

angle,value (degrees)
C1-N2-C3,113.9
C1-N2-C20,116.1
C3-N2-C20,117.9
N2-C3-N4,111.3
N2-C3-O12,110.4
N4-C3-O12,107.0
C3-N4-C5,112.5
N4-C5-C6,113.1
C5-C6-C7,120.1
C5-C6-C11,121.0
C7-C6-C11,118.9
C6-C7-C8,120.6
C7-C8-C9,120.2
C8-C9-C10,119.6